# Deprotonation enthalpies (calculated, gas phase, 298.15 K, from a machine-learned potential, ±0.5 kcal/mol)

## CS(=O)N1C=CCC1

ion formed	atom	deprotonation enthalpy (kcal/mol)
[CH2-]S(=O)N1C=CCC1	C	371.1

## OCC1CCN(F)C1

ion formed	atom	deprotonation enthalpy (kcal/mol)
[O-]CC1CCN(F)C1	O	365.7

## COC1CC(C)OC1=O

ion formed	atom	deprotonation enthalpy (kcal/mol)
CO[C-]1CC(C)OC1=O	C	370.3

## CC(=O)Nc1cnsn1

ion formed	atom	deprotonation enthalpy (kcal/mol)
CC(=O)[N-]c1cnsn1	N	340.4
[CH2-]C(=O)Nc1cnsn1	C	358.5

## COCCCCC(=O)O

ion formed	atom	deprotonation enthalpy (kcal/mol)
COCCCCC(=O)[O-]	O	343.2
COCCC[CH-]C(=O)O	C	365.9

## CC(=O)N1CCCC1=O

ion formed	atom	deprotonation enthalpy (kcal/mol)
CC(=O)N1CC[CH-]C1=O	C	360.7
[CH2-]C(=O)N1CCCC1=O	C	366.3

## CC(=O)c1nc(N)co1

ion formed	atom	deprotonation enthalpy (kcal/mol)
CC(=O)c1nc([NH-])co1	N	359.7
[CH2-]C(=O)c1nc(N)co1	C	360.0